**Bonds broken and formed, computed (gas phase, 298.15 K, bond dissociation enthalpies in kcal/mol, ±0.6 kcal/mol)**

CC(=O)NC1CCN(C(C)=O)CC1 + N (ammonia) -> CC(=O)NC1CCN(N)CC1 + CC=O (acetaldehyde); broken N-C in CC(=O)NC1CCN(C(C)=O)CC1 90.0, N-H in N (ammonia) 107.2; formed N-N in CC(=O)NC1CCN(N)CC1 64.7, C-H in CC=O (acetaldehyde) 89.1; ΔH 197.2 - 153.8 = 43.4 kcal/mol